## Conformers, calculated (gas phase, atoms numbered as in the SMILES, hydrogens last, from a machine-learned potential, ±0.1 kcal/mol)

### CC(=O)[C@@H]1CCCN(C[C@]23CCCC[C@@H]2CNCN3)CC1

{"conformer": "1", "shape": "C1-C2-C4-C5 177°; C7-N8-C9-C10 -80°; N8-C9-C10-C11 -43°; C9 on C10 axial; N19 on C10 equatorial; C16 on C15 equatorial; C9 on C10 axial; C11 on C10 equatorial; C14 on C15 equatorial", "relative_energy_kcal_per_mol": 0.00}
{"conformer": "2", "shape": "C1-C2-C4-C5 -179°; C7-N8-C9-C10 158°; N8-C9-C10-C11 -40°; C9 on C10 axial; N19 on C10 equatorial; C16 on C15 equatorial; C9 on C10 axial; C11 on C10 equatorial; C14 on C15 equatorial", "relative_energy_kcal_per_mol": 2.68}
{"conformer": "3", "shape": "C1-C2-C4-C5 -179°; C7-N8-C9-C10 144°; N8-C9-C10-C11 -49°; C9 on C10 axial; N19 on C10 equatorial; C16 on C15 equatorial; C9 on C10 axial; C11 on C10 equatorial; C14 on C15 equatorial", "relative_energy_kcal_per_mol": 2.92}
{"conformer": "4", "shape": "C1-C2-C4-C5 -66°; C7-N8-C9-C10 104°; N8-C9-C10-C11 -66°; C9 on C10 axial; N19 on C10 equatorial; C16 on C15 equatorial; C9 on C10 axial; C11 on C10 equatorial; C14 on C15 equatorial", "relative_energy_kcal_per_mol": 5.55}
{"conformer": "5", "shape": "C1-C2-C4-C5 -141°; C7-N8-C9-C10 -112°; N8-C9-C10-C11 -72°; hydrogen bond N19-H···N8 2.26 Å", "relative_energy_kcal_per_mol": 6.80}

### CC(=O)[C@@H]1CCCN(C[C@]23CCCC[C@H]2CNCN3)CC1

{"conformer": "1", "shape": "C1-C2-C4-C5 -173°; C7-N8-C9-C10 122°; N8-C9-C10-C11 -173°; C9 on C10 axial; N19 on C10 equatorial; C16 on C15 axial; C9 on C10 equatorial; C11 on C10 axial; C14 on C15 equatorial; hydrogen bond N19-H···N8 2.25 Å", "relative_energy_kcal_per_mol": 0.00}
{"conformer": "2", "shape": "C1-C2-C4-C5 47°; C7-N8-C9-C10 -114°; N8-C9-C10-C11 -173°; C9 on C10 axial; N19 on C10 equatorial; C16 on C15 axial; C9 on C10 equatorial; C11 on C10 axial; C14 on C15 equatorial; hydrogen bond N19-H···N8 2.27 Å", "relative_energy_kcal_per_mol": 5.28}
{"conformer": "3", "shape": "C1-C2-C4-C5 -173°; C7-N8-C9-C10 -123°; N8-C9-C10-C11 -66°", "relative_energy_kcal_per_mol": 5.60}
{"conformer": "4", "shape": "C1-C2-C4-C5 -161°; C7-N8-C9-C10 -65°; N8-C9-C10-C11 -162°; C9 on C10 axial; N19 on C10 equatorial; C16 on C15 axial; C9 on C10 equatorial; C11 on C10 axial; C14 on C15 equatorial", "relative_energy_kcal_per_mol": 5.72}

### C/N=C(/CN)Cc1ccccc1

{"conformer": "1", "shape": "N2-C3-C4-N5 8°; C3-C4-N5-H18 68°; N2-C3-C6-C7 -97°; C3-C6-C7-C8 36°", "relative_energy_kcal_per_mol": 0.00}
{"conformer": "2", "shape": "N2-C3-C4-N5 -8°; C3-C4-N5-H18 -65°; N2-C3-C6-C7 100°; C3-C6-C7-C8 118°", "relative_energy_kcal_per_mol": 0.07}
{"conformer": "3", "shape": "N2-C3-C4-N5 -16°; C3-C4-N5-H18 148°; N2-C3-C6-C7 95°; C3-C6-C7-C8 157°", "relative_energy_kcal_per_mol": 0.59}
{"conformer": "4", "shape": "N2-C3-C4-N5 112°; C3-C4-N5-H18 -73°; N2-C3-C6-C7 101°; C3-C6-C7-C8 -46°", "relative_energy_kcal_per_mol": 0.70}
{"conformer": "5", "shape": "N2-C3-C4-N5 114°; C3-C4-N5-H18 -72°; N2-C3-C6-C7 107°; C3-C6-C7-C8 -44°", "relative_energy_kcal_per_mol": 0.79}

### C(=C/c1ccco1)/Cc1ccccc1

{"conformer": "1", "shape": "C1-C2-C3-C4 -175°; C2-C1-C8-C9 -106°; C1-C8-C9-C10 65°", "relative_energy_kcal_per_mol": 0.00}
{"conformer": "2", "shape": "C1-C2-C3-C4 176°; C2-C1-C8-C9 106°; C1-C8-C9-C10 101°", "relative_energy_kcal_per_mol": 0.02}
{"conformer": "3", "shape": "C1-C2-C3-C4 174°; C2-C1-C8-C9 111°; C1-C8-C9-C10 108°", "relative_energy_kcal_per_mol": 0.03}
{"conformer": "4", "shape": "C1-C2-C3-C4 -173°; C2-C1-C8-C9 -108°; C1-C8-C9-C10 82°", "relative_energy_kcal_per_mol": 0.07}
{"conformer": "5", "shape": "C1-C2-C3-C4 -175°; C2-C1-C8-C9 160°; C1-C8-C9-C10 -84°", "relative_energy_kcal_per_mol": 0.69}

### C[Si](C)(C)[C@@H](CO)[C@@H]1NCCCC[C@@H]2CCS[C@@]21/C=C\C1CC1

{"conformer": "1", "shape": "C1-Si2-C5-C6 48°; Si2-C5-C6-O7 59°; C5-C6-O7-H36 58°; Si2-C5-C8-N9 -70°; S17-C18-C19-C20 172°; hydrogen bond O7-H···N9 2.09 Å", "relative_energy_kcal_per_mol": 0.00}
{"conformer": "2", "shape": "C1-Si2-C5-C6 -51°; Si2-C5-C6-O7 66°; C5-C6-O7-H36 137°; Si2-C5-C8-N9 -53°; S17-C18-C19-C20 14°; hydrogen bond N9-H···O7 2.08 Å", "relative_energy_kcal_per_mol": 0.79}
{"conformer": "3", "shape": "C1-Si2-C5-C6 72°; Si2-C5-C6-O7 80°; C5-C6-O7-H36 33°; Si2-C5-C8-N9 -66°; S17-C18-C19-C20 -58°; hydrogen bond O7-H···N9 1.98 Å", "relative_energy_kcal_per_mol": 3.26}
{"conformer": "4", "shape": "C1-Si2-C5-C6 84°; Si2-C5-C6-O7 -54°; C5-C6-O7-H36 -177°; Si2-C5-C8-N9 -70°; S17-C18-C19-C20 -9°", "relative_energy_kcal_per_mol": 4.19}
{"conformer": "5", "shape": "C1-Si2-C5-C6 -154°; Si2-C5-C6-O7 -58°; C5-C6-O7-H36 179°; Si2-C5-C8-N9 -72°; S17-C18-C19-C20 151°", "relative_energy_kcal_per_mol": 5.99}

### C[Si](C)(C)[C@@H](CO)[C@@H]1NCCCC[C@@H]2CCS[C@]21/C=C/C1CC1

{"conformer": "1", "shape": "C1-Si2-C5-C6 155°; Si2-C5-C6-O7 58°; C5-C6-O7-H36 82°; Si2-C5-C8-N9 -83°; S17-C18-C19-C20 -16°", "relative_energy_kcal_per_mol": 0.00}
{"conformer": "2", "shape": "C1-Si2-C5-C6 41°; Si2-C5-C6-O7 48°; C5-C6-O7-H36 49°; Si2-C5-C8-N9 -92°; S17-C18-C19-C20 -11°; hydrogen bond O7-H···N9 2.04 Å", "relative_energy_kcal_per_mol": 0.07}
{"conformer": "3", "shape": "C1-Si2-C5-C6 40°; Si2-C5-C6-O7 49°; C5-C6-O7-H36 55°; Si2-C5-C8-N9 -93°; S17-C18-C19-C20 -112°; hydrogen bond O7-H···N9 2.02 Å", "relative_energy_kcal_per_mol": 2.58}
{"conformer": "4", "shape": "C1-Si2-C5-C6 40°; Si2-C5-C6-O7 -80°; C5-C6-O7-H36 62°; Si2-C5-C8-N9 -90°; S17-C18-C19-C20 1°", "relative_energy_kcal_per_mol": 4.36}
{"conformer": "5", "shape": "C1-Si2-C5-C6 42°; Si2-C5-C6-O7 -77°; C5-C6-O7-H36 177°; Si2-C5-C8-N9 -87°; S17-C18-C19-C20 -1°", "relative_energy_kcal_per_mol": 4.93}